Calculated enthalpies of isomers (gas phase, 298.15 K)

C5H7F2NO (±0.018 eV):

isomer: enthalpy above the lowest of these (eV)
- C=CC/C(=N\O)C(F)F: 2.330
- C=C[C@H](OC=N)C(F)F: 1.217
- CC(=O)N1C[C@H]1C(F)F: 1.078
- N#C[C@](O)(CF)CCF: 0.827
- O=C1N[C@H](CF)[C@H]1CF: 0.705
- N/C=C\C(=O)CC(F)F: 0.153
- CC(=O)N/C=C/C(F)F: 0.087
- C/C(=C/C(N)=O)C(F)F: 0.000

C3H3F2NO3 (±0.018 eV):

- O=[N+]([O-])[C@H]1O[C@@H]1C(F)F: 1.146
- O=C(C[N+](=O)[O-])C(F)F: 0.293
- O=C(CC(F)F)[N+](=O)[O-]: 0.000

C10H10N6S (±0.012 eV):

- C(=N/c1nncc2nnccc12)/[C@H]1CNSC1: 0.112
- C(=N\c1nncc2nnccc12)/[C@H]1CNSC1: 0.000

C10H13NSi (±0.01 eV):

- Cc1ccc(/N=C\C=C/[SiH3])cc1: 0.213
- Cc1ccc(/N=C\C=C\[SiH3])cc1: 0.125
- Cc1ccc(/N=C/C=C\[SiH3])cc1: 0.050
- Cc1ccc(/N=C/C=C/[SiH3])cc1: 0.000

C10H15O2P (±0.02 eV):

- C#CCCC(=O)O[C@H](C=C)P(C)C: 1.954
- C=C[C@H](OC(=O)CC#CC)P(C)C: 1.858
- C=C[C@H](C#CC)OC(=O)CP(C)C: 1.820
- CP(C)[C@@H]1C=C[C@H](CC(=O)O)C=C1: 0.000

C2H3ClOS (±0.007 eV):

- S[C@H]1O[C@@H]1Cl: 0.002
- S[C@H]1O[C@H]1Cl: 0.000